Effects of one substituent, computed (gas phase, 298.15 K, ±2 kJ/mol)

**Bond dissociation enthalpy**

substituent	molecule	product	bond dissociation enthalpy (kJ/mol)
vinyl	C=CCC(C)CCc1ccccc1	C=C[CH]C(C)CCc1ccccc1 + [H]	355
phenyl	CC(CCc1ccccc1)Cc1ccccc1	CC([CH]c1ccccc1)CCc1ccccc1 + [H]	365
ethynyl	C#CCC(C)CCc1ccccc1	C#C[CH]C(C)CCc1ccccc1 + [H]	372
formyl	CC(CC=O)CCc1ccccc1	CC([CH]C=O)CCc1ccccc1 + [H]	377
acetyl	CC(=O)CC(C)CCc1ccccc1	CC(=O)[CH]C(C)CCc1ccccc1 + [H]	381
dimethylamino	CC(CCc1ccccc1)CN(C)C	CC([CH]N(C)C)CCc1ccccc1 + [H]	382
methylthio	CSCC(C)CCc1ccccc1	CS[CH]C(C)CCc1ccccc1 + [H]	387
methoxycarbonyl	COC(=O)CC(C)CCc1ccccc1	COC(=O)[CH]C(C)CCc1ccccc1 + [H]	388
acetamido	CC(=O)NCC(C)CCc1ccccc1	CC(=O)N[CH]C(C)CCc1ccccc1 + [H]	390
carboxy	CC(CCc1ccccc1)CC(=O)O	CC([CH]C(=O)O)CCc1ccccc1 + [H]	394
mercapto	CC(CS)CCc1ccccc1	CC([CH]S)CCc1ccccc1 + [H]	395
methoxy	COCC(C)CCc1ccccc1	CO[CH]C(C)CCc1ccccc1 + [H]	397
chloro	CC(CCl)CCc1ccccc1	CC([CH]Cl)CCc1ccccc1 + [H]	408
cyclopropyl	CC(CCc1ccccc1)CC1CC1	CC([CH]C1CC1)CCc1ccccc1 + [H]	411
benzyl	CC(CCc1ccccc1)CCc1ccccc1	CC([CH]Cc1ccccc1)CCc1ccccc1 + [H]	411
methylsulfonyl	CC(CCc1ccccc1)CS(C)(=O)=O	CC([CH]S(C)(=O)=O)CCc1ccccc1 + [H]	411
isopropyl	CC(C)CC(C)CCc1ccccc1	CC(C)[CH]C(C)CCc1ccccc1 + [H]	412
hydroxymethyl	CC(CCO)CCc1ccccc1	CC([CH]CO)CCc1ccccc1 + [H]	412
aminomethyl	CC(CCN)CCc1ccccc1	CC([CH]CN)CCc1ccccc1 + [H]	413
trifluoromethyl	CC(CCc1ccccc1)CC(F)(F)F	CC([CH]C(F)(F)F)CCc1ccccc1 + [H]	420

substituent	molecule	product	bond dissociation enthalpy (kJ/mol)
2-thienyl	C[Si](C)(C)CSCc1cccs1	C[Si](C)(C)CS[CH]c1cccs1 + [H]	347
4-aminophenyl	C[Si](C)(C)CSCc1ccc(N)cc1	C[Si](C)(C)CS[CH]c1ccc(N)cc1 + [H]	352
4-fluorophenyl	C[Si](C)(C)CSCc1ccc(F)cc1	C[Si](C)(C)CS[CH]c1ccc(F)cc1 + [H]	353
acetyl	CC(=O)CSC[Si](C)(C)C	CC(=O)[CH]SC[Si](C)(C)C + [H]	355
dimethylphosphino	CP(C)CSC[Si](C)(C)C	CP(C)[CH]SC[Si](C)(C)C + [H]	376
chloromethyl	C[Si](C)(C)CSCCCl	C[Si](C)(C)CS[CH]CCl + [H]	382
H	CSC[Si](C)(C)C	[CH2]SC[Si](C)(C)C + [H]	391

**Oxidation of the sulfur atom with hydrogen peroxide with OO**

substituent	molecule	product	reaction enthalpy (kJ/mol)
carbamoyl	NC(=O)CSCS	NC(=O)CS(=O)CS + O	-230
amino	NCSCS	NCS(=O)CS + O	-225
hydroxy	OCSCS	O=S(CO)CS + O	-224
hydroxymethyl	OCCSCS	O=S(CS)CCO + O	-223
methyl	CCSCS	CCS(=O)CS + O	-223
ethyl	CCCSCS	CCCS(=O)CS + O	-222
isopropyl	CC(C)CSCS	CC(C)CS(=O)CS + O	-222
aminomethyl	NCCSCS	NCCS(=O)CS + O	-220
cyclopropyl	SCSCC1CC1	O=S(CS)CC1CC1 + O	-218
tert-butyl	CC(C)(C)CSCS	CC(C)(C)CS(=O)CS + O	-218
dimethylamino	CN(C)CSCS	CN(C)CS(=O)CS + O	-218
acetyl	CC(=O)CSCS	CC(=O)CS(=O)CS + O	-214
bromo	SCSCBr	O=S(CS)CBr + O	-214
mercapto	SCSCS	O=S(CS)CS + O	-212
formyl	O=CCSCS	O=CCS(=O)CS + O	-212
methoxy	COCSCS	COCS(=O)CS + O	-209
cyano	N#CCSCS	N#CCS(=O)CS + O	-208
trifluoromethyl	FC(F)(F)CSCS	O=S(CS)CC(F)(F)F + O	-207
acetoxy	CC(=O)OCSCS	CC(=O)OCS(=O)CS + O	-207
nitro	O=[N+]([O-])CSCS	O=[N+]([O-])CS(=O)CS + O	-202